**Calculated bonds broken and formed (gas phase, 298.15 K, bond dissociation enthalpies in kJ/mol, from a machine-learned potential, ±2 kJ/mol)**

CCC(=O)NCF + OO -> CCO + O=C(O)NCF
Broken: C-C in CCC(=O)NCF 365, O-O in OO 210
Formed: C-O in CCO 393, C-O in O=C(O)NCF 462
ΔH = 575 - 855 = -280 kJ/mol

C=Cc1cc(C(C)C)no1 + CCl -> C + C=Cc1onc(C(C)C)c1Cl
Broken: H-C in C=Cc1cc(C(C)C)no1 505, C-Cl in CCl 350
Formed: H-C in C 438, C-Cl in C=Cc1onc(C(C)C)c1Cl 426
ΔH = 855 - 864 = -9 kJ/mol

FC(F)c1cscn1 + Cl -> FC(F)(Cl)c1cscn1 + [H][H]
Broken: C-H in FC(F)c1cscn1 402, Cl-H in Cl 431
Formed: C-Cl in FC(F)(Cl)c1cscn1 333, H-H in [H][H] 435
ΔH = 833 - 768 = 65 kJ/mol